Computed geometry and vibrations (gas phase, Å, at the energy minimum)

**NC[C@]12C[C@@H](B(O)O)[C@@]1(F)CCCN2B(O)O, C8H17B2FN2O4**

34
NC[C@]12C[C@@H](B(O)O)[C@@]1(F)CCCN2B(O)O
H 0.66 0.99 4.04
H -2.64 -0.88 -1.64
C 1.15 0.56 1.50
N -0.66 -0.42 -1.25
C 1.04 -1.89 -0.24
C -1.97 -0.85 -0.79
H 1.78 -1.95 0.56
H -1.08 1.64 0.57
C -2.53 0.07 0.31
O 0.80 1.87 3.69
O 1.27 3.08 1.75
H 1.50 -0.23 -2.56
H 1.82 -0.17 1.95
H -3.16 0.84 -0.13
C -0.18 -0.16 1.19
C 1.38 0.61 -0.04
H -1.21 0.70 -4.20
H -1.89 -1.87 -0.40
F -0.47 -1.24 2.03
H 1.18 3.81 2.37
N 1.74 -2.04 -1.53
H 1.10 -2.42 -2.22
H 0.31 -2.68 -0.06
C -1.39 0.73 1.09
C 0.35 -0.54 -0.21
H 2.39 0.39 -0.39
H 2.50 -2.70 -1.45
H 1.04 1.54 -0.47
B 1.08 1.88 2.35
H -3.15 -0.52 0.98
O -1.50 0.43 -3.33
O 0.85 0.29 -3.05
H -1.70 1.03 2.09
B -0.42 0.10 -2.54

Frequencies (harmonic, cm-1): 33, 52, 86, 95, 103, 109, 138, 155, 179, 211, 240, 255, 268, 291, 322, 331, 348, 381, 406, 444, 468, 494, 507, 524, 537, 555, 590, 606, 630, 666, 699, 710, 726, 755, 793, 841, 880, 902, 912, 928, 948, 991, 1010, 1020, 1030, 1041, 1042, 1061, 1072, 1096, 1107, 1113, 1140, 1154, 1182, 1208, 1215, 1235, 1257, 1268, 1279, 1289, 1325, 1333, 1355, 1369, 1388, 1405, 1414, 1415, 1420, 1428, 1478, 1490, 1498, 1501, 1508, 1527, 1655, 3008, 3033, 3049, 3054, 3057, 3086, 3091, 3097, 3107, 3132, 3148, 3512, 3596, 3690, 3847, 3882, 3885
Zero-point energy: 7.669 eV
Entropy at 298.15 K (vibrations below 60 cm^-1 counted as 60): 544.0 J/(mol K)
Rotational constants (GHz): 0.685, 0.343, 0.334

**NC[C@]12C[C@H](OC(F)(F)F)[C@H]1[C@H]1C[C@H]1CN2, C10H15F3N2O**

31
NC[C@]12C[C@H](OC(F)(F)F)[C@H]1[C@H]1C[C@H]1CN2
H 0.64 -2.17 -1.62
H -2.56 -0.28 0.72
C 0.10 -1.11 3.48
H -0.63 -1.61 0.36
F 0.25 0.07 4.10
C 0.61 -0.22 -0.75
H -0.34 -1.01 -2.51
H 2.60 0.23 0.24
H 1.61 -1.24 -3.75
H -0.74 2.63 -1.88
H 0.71 0.71 1.80
H -2.51 2.10 1.36
C 0.60 -1.13 -1.97
H 1.24 1.42 -1.74
H -0.71 2.17 1.02
C -0.78 1.57 -1.63
C 1.75 -0.46 0.26
C -1.67 1.72 0.79
C 0.73 -0.29 1.38
N 0.51 1.20 -1.07
H 2.10 -1.50 0.23
F -1.20 -1.20 3.16
N 1.69 -0.76 -2.87
H -1.01 1.03 -2.56
F 0.37 -2.06 4.36
C -0.41 -0.54 0.37
C -1.89 1.33 -0.63
H 2.58 -1.04 -2.47
H -2.89 1.44 -1.03
O 0.91 -1.25 2.43
C -1.68 0.26 0.42

Frequencies (harmonic, cm-1): 25, 43, 72, 85, 122, 169, 189, 228, 256, 271, 300, 316, 355, 380, 421, 426, 469, 474, 501, 579, 593, 630, 670, 690, 698, 757, 771, 814, 838, 845, 872, 909, 920, 927, 958, 992, 1012, 1035, 1056, 1065, 1069, 1081, 1095, 1097, 1124, 1136, 1150, 1161, 1165, 1186, 1201, 1237, 1240, 1263, 1268, 1275, 1285, 1308, 1312, 1339, 1360, 1387, 1391, 1411, 1422, 1426, 1478, 1494, 1504, 1510, 1528, 1659, 2971, 2990, 3064, 3067, 3070, 3076, 3124, 3141, 3145, 3167, 3176, 3239, 3505, 3516, 3593
Zero-point energy: 6.951 eV
Entropy at 298.15 K (vibrations below 60 cm^-1 counted as 60): 496.9 J/(mol K)
Rotational constants (GHz): 0.931, 0.358, 0.294